Bond strengths (calculated, isolated molecules, 298.15 K, from a machine-learned potential, ±0.02 eV)

FC(F)(F)CC#CCC1CC1:

{"bond": "C-F", "radicals_formed": "[F] (fluorine atom) + F[C](F)CC#CCC1CC1", "bond_dissociation_enthalpy_ev": 5.544}
{"bond": "C-C", "radicals_formed": "[CH2]C(F)(F)F + [C]#CCC1CC1", "bond_dissociation_enthalpy_ev": 5.457}
{"bond": "C-C", "radicals_formed": "[C]#CCC(F)(F)F + [CH2]C1CC1", "bond_dissociation_enthalpy_ev": 5.352}
{"bond": "C-H", "radicals_formed": "FC(F)(F)CC#CCC1[CH]C1 + [H] (hydrogen atom)", "bond_dissociation_enthalpy_ev": 4.724}
{"bond": "C-H", "radicals_formed": "FC(F)(F)CC#CC[C]1CC1 + [H] (hydrogen atom)", "bond_dissociation_enthalpy_ev": 4.641}
{"bond": "C-H", "radicals_formed": "FC(F)(F)[CH]C#CCC1CC1 + [H] (hydrogen atom)", "bond_dissociation_enthalpy_ev": 3.955}
{"bond": "C-C", "radicals_formed": "[CH2]C#CCC(F)(F)F + [CH]1CC1", "bond_dissociation_enthalpy_ev": 3.822}
{"bond": "C-C", "radicals_formed": "F[C](F)F + [CH2]C#CCC1CC1", "bond_dissociation_enthalpy_ev": 3.821}
{"bond": "C-H", "radicals_formed": "FC(F)(F)CC#C[CH]C1CC1 + [H] (hydrogen atom)", "bond_dissociation_enthalpy_ev": 3.749}

CC(=O)C(F)Cc1ccc(Cl)cc1:

{"bond": "C-H", "radicals_formed": "CC(=O)C(F)Cc1c[c]c(Cl)cc1 + [H] (hydrogen atom)", "bond_dissociation_enthalpy_ev": 4.963}
{"bond": "C-H", "radicals_formed": "CC(=O)C(F)Cc1[c]cc(Cl)cc1 + [H] (hydrogen atom)", "bond_dissociation_enthalpy_ev": 4.913}
{"bond": "C-C", "radicals_formed": "[CH2]C(F)C(C)=O + Clc1cc[c]cc1", "bond_dissociation_enthalpy_ev": 4.568}
{"bond": "C-F", "radicals_formed": "CC(=O)[CH]Cc1ccc(Cl)cc1 + [F] (fluorine atom)", "bond_dissociation_enthalpy_ev": 4.565}
{"bond": "C-Cl", "radicals_formed": "CC(=O)C(F)Cc1cc[c]cc1 + [Cl] (chlorine atom)", "bond_dissociation_enthalpy_ev": 4.208}
{"bond": "C-H", "radicals_formed": "[CH2]C(=O)C(F)Cc1ccc(Cl)cc1 + [H] (hydrogen atom)", "bond_dissociation_enthalpy_ev": 4.167}
{"bond": "C-H", "radicals_formed": "CC(=O)C(F)[CH]c1ccc(Cl)cc1 + [H] (hydrogen atom)", "bond_dissociation_enthalpy_ev": 3.947}
{"bond": "C-H", "radicals_formed": "CC(=O)[C](F)Cc1ccc(Cl)cc1 + [H] (hydrogen atom)", "bond_dissociation_enthalpy_ev": 3.874}
{"bond": "C-C", "radicals_formed": "[CH3] (methyl radical) + O=[C]C(F)Cc1ccc(Cl)cc1", "bond_dissociation_enthalpy_ev": 3.802}
{"bond": "C-C", "radicals_formed": "C[C]=O (acetyl radical) + F[CH]Cc1ccc(Cl)cc1", "bond_dissociation_enthalpy_ev": 3.661}
{"bond": "C-C", "radicals_formed": "CC(=O)[CH]F + [CH2]c1ccc(Cl)cc1", "bond_dissociation_enthalpy_ev": 3.114}

NNC1CCC(C(=O)O)CC1:

{"bond": "O-H", "radicals_formed": "NNC1CCC(C([O])=O)CC1 + [H] (hydrogen atom)", "bond_dissociation_enthalpy_ev": 4.752}
{"bond": "C-O", "radicals_formed": "NNC1CCC([C]=O)CC1 + [OH] (hydroxyl radical)", "bond_dissociation_enthalpy_ev": 4.736}
{"bond": "C-H", "radicals_formed": "NNC1[CH]CC(C(=O)O)CC1 + [H] (hydrogen atom)", "bond_dissociation_enthalpy_ev": 4.341}
{"bond": "C-H", "radicals_formed": "NNC1C[CH]C(C(=O)O)CC1 + [H] (hydrogen atom)", "bond_dissociation_enthalpy_ev": 4.324}
{"bond": "C-C", "radicals_formed": "NNC1CC[CH]CC1 + O=[C]O", "bond_dissociation_enthalpy_ev": 3.991}
{"bond": "C-H", "radicals_formed": "NN[C]1CCC(C(=O)O)CC1 + [H] (hydrogen atom)", "bond_dissociation_enthalpy_ev": 3.985}
{"bond": "C-H", "radicals_formed": "NNC1CC[C](C(=O)O)CC1 + [H] (hydrogen atom)", "bond_dissociation_enthalpy_ev": 3.951}
{"bond": "N-H", "radicals_formed": "[NH]NC1CCC(C(=O)O)CC1 + [H] (hydrogen atom)", "bond_dissociation_enthalpy_ev": 3.533}
{"bond": "N-H", "radicals_formed": "N[N]C1CCC(C(=O)O)CC1 + [H] (hydrogen atom)", "bond_dissociation_enthalpy_ev": 3.456}
{"bond": "C-N", "radicals_formed": "[NH]N + O=C(O)C1CC[CH]CC1", "bond_dissociation_enthalpy_ev": 2.949}
{"bond": "N-N", "radicals_formed": "[NH2] (amino radical) + [NH]C1CCC(C(=O)O)CC1", "bond_dissociation_enthalpy_ev": 2.819}